## Electron affinities of radicals, computed (isolated molecules, 298.15 K, ±3 kJ/mol)

radical: anion; electron affinity (kJ/mol)
O=C(O)[C]1CCCCC1: O=C(O)[C-]1CCCCC1; 149
[NH]c1ccc(C2CCC(OC(F)(F)F)CC2)cc1: [NH-]c1ccc(C2CCC(OC(F)(F)F)CC2)cc1; 173
O=C(O)[C]1CCC(Oc2ccccc2)CC1: O=C(O)[C-]1CCC(Oc2ccccc2)CC1; 176
[O]C(=O)C1CCCCC1: O=C([O-])C1CCCCC1; 327
[O]C(=O)C1CCC(Oc2ccccc2)CC1: O=C([O-])C1CCC(Oc2ccccc2)CC1; 349